Computed conformers of CSc1cnccc1Cc1ccccc1 (isolated molecules, atoms numbered as in the SMILES, hydrogens last, from a machine-learned potential, ±0.4 kJ/mol)

conformer: shape | energy above the lowest (kJ/mol)
1: C1-S2-C3-C4 -84°; C7-C8-C9-C10 107°; C8-C9-C10-C11 -50° | 0.00
2: C1-S2-C3-C4 9°; C7-C8-C9-C10 104°; C8-C9-C10-C11 131° | 2.53
3: C1-S2-C3-C4 -95°; C7-C8-C9-C10 3°; C8-C9-C10-C11 -90° | 6.75
4: C1-S2-C3-C4 -67°; C7-C8-C9-C10 10°; C8-C9-C10-C11 -95° | 7.86